# Conformers (computed, isolated molecules, atoms numbered as in the SMILES, hydrogens last, from a machine-learned potential, ±0.4 kJ/mol)

## CC(C)(C)c1ncc(/C=N\O)c2cc(O)ccc12

conformer	shape	ΔE (kJ/mol)
1	C1-C2-C5-N6 116°; C7-C8-C9-N10 122°; C9-N10-O11-H30 -176°; C13-C14-O15-H32 0°	0.00
2	C1-C2-C5-N6 118°; C7-C8-C9-N10 41°; C9-N10-O11-H30 177°; C13-C14-O15-H32 0°	0.11
3	C1-C2-C5-N6 -118°; C7-C8-C9-N10 -41°; C9-N10-O11-H30 -177°; C13-C14-O15-H32 -179°	2.51
4	C1-C2-C5-N6 -1°; C7-C8-C9-N10 122°; C9-N10-O11-H30 -179°; C13-C14-O15-H32 -179°	3.87

## CC(C)(C)c1ncc(/N=C\c2ccccc2)c2[nH]ncc12

conformer	shape	ΔE (kJ/mol)
1	C1-C2-C5-N6 120°; C7-C8-N9-C10 -59°; N9-C10-C11-C12 150°	0.00
2	C1-C2-C5-N6 119°; C7-C8-N9-C10 58°; N9-C10-C11-C12 31°	0.10

## CC(C)(C)c1ncc(/N=N/c2nn[nH]n2)o1

conformer	shape	ΔE (kJ/mol)
1	C1-C2-C5-N6 120°; C7-C8-N9-N10 -180°; N9-N10-C11-N12 -1°	0.00
2	C1-C2-C5-N6 0°; C7-C8-N9-N10 180°; N9-N10-C11-N12 -180°	1.20
3	C1-C2-C5-N6 120°; C7-C8-N9-N10 -1°; N9-N10-C11-N12 0°	5.46
4	C1-C2-C5-N6 1°; C7-C8-N9-N10 1°; N9-N10-C11-N12 179°	6.46